# Calculated enthalpies of isomers (isolated molecules, 298.15 K, ±2 kJ/mol)

## C12H9BrN2O2

isomer: enthalpy above the lowest of these (kJ/mol)
Brc1nccc(O[C@H]2COc3ccccc32)n1: 139
O=C(O)c1c2c(nc3cc(Br)cnc13)CCC2: 0
CC(=O)Oc1cc(-c2ccccc2)nc(Br)n1: 58

## C6H16NOP

CP(C)(=O)CCCCN: 0
COCC[C@H](N)P(C)C: 206
CP(C)CC[N+](C)(C)[O-]: 375
CN(C)COCP(C)C: 232
CCC[C@](N)(O)P(C)C: 131